Computed reaction energies (gas phase, 298.15 K, machine-learned potential, ±0.7 kcal/mol)

reaction: type | ΔH (kcal/mol) | Gibbs energy of reaction (kcal/mol)
COCC(C)(N)C#N + CS(C)(=O)=O -> COCC(N)(C#N)CS(C)(=O)=O + C: reverse of the exchange of groups with methane | -1.1 | 1.3
C#Cc1nc(S)oc1Cl + Cl -> C#Cc1coc(S)n1 + ClCl: reverse of the chlorination of the aromatic ring | 24.9 | 24.6
O=C1C(S)CC(C(F)(F)F)CC1Cl + Cl -> O=C1CCC(C(F)(F)F)CC1S + ClCl: reverse of the chlorination of a saturated carbon | 27.4 | 26.8